Calculated electron affinities of radicals (gas phase, 298.15 K, from a machine-learned potential, ±0.5 kcal/mol)

radical	anion	electron affinity (kcal/mol)
N#C[C](N)C(=O)NCC(=O)O	N#C[C-](N)C(=O)NCC(=O)O	66.7
N#CC(N)C(=O)[N]CC(=O)O	N#CC(N)C(=O)[N-]CC(=O)O	98.0
N#CC(N)C(=O)N[CH]C(=O)O	N#CC(N)C(=O)N[CH-]C(=O)O	50.0
N#CC(N)C(=O)NCC([O])=O	N#CC(N)C(=O)NCC(=O)[O-]	99.2
[CH2]C(=O)OCCCCC	[CH2-]C(=O)OCCCCC	40.2